**Computed isomers (gas phase, 298.15 K, ±0.2 kcal/mol)**

**C9H15ClOS**

isomer,relative enthalpy (kcal/mol)
CO[C@@H]1CC[C@@H]2SCC[C@H]2[C@H]1Cl,0.1
CO[C@@H]1CC[C@@H]2SCC[C@H]2[C@@H]1Cl,0.6
CO[C@@H]1CC[C@@H]2SCC[C@@H]2[C@H]1Cl,0.0
CO[C@@H]1CC[C@@H]2SCC[C@@H]2[C@@H]1Cl,1.5

**C10H12N2O3**

isomer,relative enthalpy (kcal/mol)
NC/C=C(/O)Cc1ccc([N+](=O)[O-])cc1,6.4
NC/C=C(\O)Cc1ccc([N+](=O)[O-])cc1,0.0

**C7H8O2**

isomer,relative enthalpy (kcal/mol)
C#C[C@@H](O)/C=C\C(C)=O,0.4
C#C[C@@H](O)/C=C/C(C)=O,0.0